Computed forces (±9 meV/Å), one bond to hydrogen stretched or pressed. Atoms in the order of the SMILES, hydrogens last

molecule	bond	relaxed length (Å)	length (Å)	force on H, away from its neighbour (meV/Å)	energy above the relaxed shape (meV)
CCOS(=O)(=O)O	O7–H13	0.965	0.887	5087	179
N#Cc1ccc([C@@H]2CCC=C2c2ccco2)cc1	C10–H26	1.080	1.404	-4822	1051